Conformers (calculated, gas phase, atoms numbered as in the SMILES, hydrogens last, ±0.004 eV):

C=Cc1cccnn1:

conformer: shape, relative energy (eV)
1: C1-C2-C3-C4 1°, 0.000
2: C1-C2-C3-C4 179°, 0.003

C=C(OC(F)(F)F)[C@@]1(/C=N/O)CC[C@H]2C[C@@H](Cl)[C@@]2(C(F)(F)F)N1:

1: C1-C2-O3-C4 0°; C2-O3-C4-F5 60°; C1-C2-C8-C9 -16°; C2-C8-C9-N10 106°; C9-N10-O11-H27 -178°, 0.000
2: C1-C2-O3-C4 6°; C2-O3-C4-F5 59°; C1-C2-C8-C9 132°; C2-C8-C9-N10 112°; C9-N10-O11-H27 179°; C2 on C8 equatorial; C9 on C8 axial; C15 on C14 axial; C16 on C18 axial; C19 on C18 axial, 0.007
3: C1-C2-O3-C4 -4°; C2-O3-C4-F5 -178°; C1-C2-C8-C9 128°; C2-C8-C9-N10 -107°; C9-N10-O11-H27 177°, 0.012
4: C1-C2-O3-C4 -9°; C2-O3-C4-F5 65°; C1-C2-C8-C9 97°; C2-C8-C9-N10 104°; C9-N10-O11-H27 -179°, 0.032
5: C1-C2-O3-C4 55°; C2-O3-C4-F5 168°; C1-C2-C8-C9 99°; C2-C8-C9-N10 105°; C9-N10-O11-H27 179°, 0.071

C=C(OC(F)(F)F)[C@@]1(/C=N\O)CC[C@@H]2C[C@@H](Cl)[C@]2(C(F)(F)F)N1:

1: C1-C2-O3-C4 -2°; C2-O3-C4-F5 -179°; C1-C2-C8-C9 137°; C2-C8-C9-N10 -69°; C9-N10-O11-H27 -180°; hydrogen bond N23-H···O11 2.08 Å, 0.000
2: C1-C2-O3-C4 -49°; C2-O3-C4-F5 -167°; C1-C2-C8-C9 9°; C2-C8-C9-N10 -83°; C9-N10-O11-H27 -177°; hydrogen bond N23-H···O11 2.13 Å, 0.055
3: C1-C2-O3-C4 0°; C2-O3-C4-F5 61°; C1-C2-C8-C9 -115°; C2-C8-C9-N10 62°; C9-N10-O11-H27 -179°, 0.130

COC[C@@H]1CCS[C@@H]2CN(C#N)CN[C@@H](C)C[C@@H]12:

1: C1-O2-C3-C4 -178°; O2-C3-C4-C5 69°; C3 on C4 equatorial; C9 on C8 equatorial; C17 on C18 equatorial, 0.000
2: C1-O2-C3-C4 178°; O2-C3-C4-C5 -64°; C3 on C4 equatorial; C9 on C8 equatorial; C17 on C18 equatorial, 0.012
3: C1-O2-C3-C4 179°; O2-C3-C4-C5 -168°; C3 on C4 equatorial; C9 on C8 equatorial; C17 on C18 equatorial, 0.057
4: C1-O2-C3-C4 77°; O2-C3-C4-C5 -169°; C3 on C4 equatorial; C9 on C8 equatorial; C17 on C18 equatorial, 0.091
5: C1-O2-C3-C4 178°; O2-C3-C4-C5 -66°, 0.129

COC[C@@H]1CCS[C@@H]2CN(C#N)CN[C@H](C)C[C@@H]12:

1: C1-O2-C3-C4 177°; O2-C3-C4-C5 -149°; C3 on C4 equatorial; C9 on C8 equatorial; C17 on C18 equatorial, 0.000
2: C1-O2-C3-C4 179°; O2-C3-C4-C5 69°, 0.088
3: C1-O2-C3-C4 179°; O2-C3-C4-C5 -154°, 0.134
4: C1-O2-C3-C4 180°; O2-C3-C4-C5 63°, 0.155
5: C1-O2-C3-C4 -178°; O2-C3-C4-C5 75°; C3 on C4 equatorial; C9 on C8 equatorial; C17 on C18 equatorial, 0.175

CS[C@@H]1CC[C@@H](SC)C1:

1: C1-S2-C3-C4 -175°; C5-C6-S7-C8 -70°, 0.000
2: C1-S2-C3-C4 -67°; C5-C6-S7-C8 -71°, 0.000
3: C1-S2-C3-C4 -71°; C5-C6-S7-C8 -178°, 0.008
4: C1-S2-C3-C4 -177°; C5-C6-S7-C8 -178°, 0.015
5: C1-S2-C3-C4 -175°; C5-C6-S7-C8 -174°, 0.020